Bonds broken and formed (calculated, isolated molecules, 298.15 K, bond dissociation enthalpies in kcal/mol, machine-learned potential, ±0.6 kcal/mol)

NC(=O)c1cccc(NC(=O)CCl)c1 + S → NC(=O)c1cccc(S)c1 + NC(=O)CCl
Broken: C-N in NC(=O)c1cccc(NC(=O)CCl)c1 114.0, S-H in S 90.9
Formed: C-S in NC(=O)c1cccc(S)c1 87.6, N-H in NC(=O)CCl 115.0
ΔH = 204.9 - 202.6 = 2.3 kcal/mol